Calculated conformers (isolated molecules, atoms numbered as in the SMILES, hydrogens last, from a machine-learned potential, ±0.4 kJ/mol)

**CN[C@@]1(S)CC[C@H]2Cc3ccoc3[C@@H](N)[C@H]2O1**

conformer: shape, energy above the lowest (kJ/mol)
- 1: C1-N2-C3-S4 66°; N2-C3-S4-H22 54°; C13-C14-N15-H33 64°; N2 on C3 equatorial; S4 on C3 axial; C8 on C7 axial; C14 on C16 equatorial, 0.00
- 2: C1-N2-C3-S4 67°; N2-C3-S4-H22 50°; C13-C14-N15-H33 -172°; N2 on C3 equatorial; S4 on C3 axial; C8 on C7 axial; C14 on C16 equatorial, 5.08
- 3: C1-N2-C3-S4 74°; N2-C3-S4-H22 -167°; C13-C14-N15-H33 66°; N2 on C3 equatorial; S4 on C3 axial; C8 on C7 axial; C14 on C16 equatorial, 6.09
- 4: C1-N2-C3-S4 -66°; N2-C3-S4-H22 156°; C13-C14-N15-H33 64°; N2 on C3 equatorial; S4 on C3 axial; C8 on C7 axial; C14 on C16 equatorial, 7.66
- 5: C1-N2-C3-S4 66°; N2-C3-S4-H22 166°; C13-C14-N15-H33 -173°; N2 on C3 equatorial; S4 on C3 axial; C8 on C7 axial; C14 on C16 equatorial, 10.97

**Cc1ccc([C@H]2CC[C@@H](P(C)C)CC2)cc1**

- 1: C4-C5-C6-C7 118°; C8-C9-P10-C11 -169°; C5 on C6 equatorial; P10 on C9 axial, 0.00
- 2: C4-C5-C6-C7 119°; C8-C9-P10-C11 98°; C5 on C6 equatorial; P10 on C9 axial, 12.46
- 3: C4-C5-C6-C7 115°; C8-C9-P10-C11 -72°; C5 on C6 equatorial; P10 on C9 axial, 12.58
- 4: C4-C5-C6-C7 118°; C8-C9-P10-C11 -175°, 19.62
- 5: C4-C5-C6-C7 117°; C8-C9-P10-C11 -61°, 22.15

**Cc1ccc([C@H]2CC[C@H](P(C)C)CC2)cc1**

- 1: C4-C5-C6-C7 118°; C8-C9-P10-C11 169°; C5 on C6 equatorial; P10 on C9 equatorial, 0.00
- 2: C4-C5-C6-C7 119°; C8-C9-P10-C11 -47°; C5 on C6 equatorial; P10 on C9 equatorial, 4.33
- 3: C4-C5-C6-C7 109°; C8-C9-P10-C11 62°, 26.56
- 4: C4-C5-C6-C7 -53°; C8-C9-P10-C11 60°, 26.67
- 5: C4-C5-C6-C7 -64°; C8-C9-P10-C11 62°, 27.81

**C#C[C@@H]1C[C@@H](C)C[C@](C(=O)c2nn[nH]c2O)(C(F)(F)F)C1**

- 1: C7-C8-C9-O10 138°; C8-C9-C11-N12 1°; N14-C15-O16-H33 180°; C7-C8-C17-F18 -57°; hydrogen bond O16-H···O10 1.85 Å, 0.00
- 2: C7-C8-C9-O10 -23°; C8-C9-C11-N12 -2°; N14-C15-O16-H33 180°; C7-C8-C17-F18 -64°; hydrogen bond O16-H···O10 1.84 Å, 0.05
- 3: C7-C8-C9-O10 -123°; C8-C9-C11-N12 1°; N14-C15-O16-H33 179°; C7-C8-C17-F18 -178°; C2 on C3 axial; C6 on C5 equatorial; C9 on C8 equatorial; C17 on C8 axial; hydrogen bond O16-H···O10 1.85 Å, 0.88
- 4: C7-C8-C9-O10 -11°; C8-C9-C11-N12 -3°; N14-C15-O16-H33 -179°; C7-C8-C17-F18 -44°; C2 on C3 axial; C6 on C5 equatorial; C9 on C8 equatorial; C17 on C8 axial; hydrogen bond O16-H···O10 1.84 Å, 1.51
- 5: C7-C8-C9-O10 143°; C8-C9-C11-N12 0°; N14-C15-O16-H33 -180°; C7-C8-C17-F18 66°; C2 on C3 axial; C6 on C5 equatorial; C9 on C8 equatorial; C17 on C8 axial; hydrogen bond O16-H···O10 1.83 Å, 3.44

**C#C[C@@H]1C[C@H](C)C[C@@](C(=O)c2nn[nH]c2O)(C(F)(F)F)C1**

- 1: C7-C8-C9-O10 121°; C8-C9-C11-N12 1°; N14-C15-O16-H33 180°; C7-C8-C17-F18 62°; C2 on C3 equatorial; C6 on C5 equatorial; C9 on C8 equatorial; C17 on C8 axial; hydrogen bond O16-H···O10 1.85 Å, 0.00
- 2: C7-C8-C9-O10 -136°; C8-C9-C11-N12 -2°; N14-C15-O16-H33 -179°; C7-C8-C17-F18 -175°; C2 on C3 equatorial; C6 on C5 equatorial; C9 on C8 equatorial; C17 on C8 axial; hydrogen bond O16-H···O10 1.84 Å, 1.97
- 3: C7-C8-C9-O10 16°; C8-C9-C11-N12 1°; N14-C15-O16-H33 179°; C7-C8-C17-F18 -179°; C2 on C3 equatorial; C6 on C5 equatorial; C9 on C8 equatorial; C17 on C8 axial; hydrogen bond O16-H···O10 1.83 Å, 2.90
- 4: C7-C8-C9-O10 -151°; C8-C9-C11-N12 2°; N14-C15-O16-H33 178°; C7-C8-C17-F18 55°; hydrogen bond O16-H···O10 1.83 Å, 13.67

**C#C[C@@H]1C[C@H](C)C[C@](C(=O)c2nn[nH]c2O)(C(F)(F)F)C1**

- 1: C7-C8-C9-O10 142°; C8-C9-C11-N12 2°; N14-C15-O16-H33 180°; C7-C8-C17-F18 -61°; C2 on C3 equatorial; C6 on C5 equatorial; C9 on C8 axial; C17 on C8 equatorial; hydrogen bond O16-H···O10 1.83 Å, 0.00
- 2: C7-C8-C9-O10 -20°; C8-C9-C11-N12 -1°; N14-C15-O16-H33 180°; C7-C8-C17-F18 -59°; C2 on C3 equatorial; C6 on C5 equatorial; C9 on C8 axial; C17 on C8 equatorial; hydrogen bond O16-H···O10 1.83 Å, 1.97
- 3: C7-C8-C9-O10 -111°; C8-C9-C11-N12 1°; N14-C15-O16-H33 180°; C7-C8-C17-F18 -63°; hydrogen bond O16-H···O10 1.79 Å, 27.44
- 4: C7-C8-C9-O10 -127°; C8-C9-C11-N12 0°; N14-C15-O16-H33 179°; C7-C8-C17-F18 -56°; hydrogen bond O16-H···O10 1.87 Å, 34.04